Conformers of C=C(/C=C\C(C)=O)C(F)(F)F (calculated, gas phase, atoms numbered as in the SMILES, hydrogens last, from a machine-learned potential, ±0.1 kcal/mol)

conformer: shape, relative energy (kcal/mol)
1: C1-C2-C3-C4 -37°; C3-C4-C5-C6 -146°; C1-C2-C8-F9 4°, 0.00
2: C1-C2-C3-C4 52°; C3-C4-C5-C6 34°; C1-C2-C8-F9 122°, 0.79
3: C1-C2-C3-C4 -171°; C3-C4-C5-C6 -123°; C1-C2-C8-F9 -22°, 3.60
4: C1-C2-C3-C4 -155°; C3-C4-C5-C6 -138°; C1-C2-C8-F9 -155°, 3.61
5: C1-C2-C3-C4 177°; C3-C4-C5-C6 117°; C1-C2-C8-F9 135°, 3.62